# Isomers of C11H18N2OSi (computed, isolated molecules, 298.15 K, ±3 kJ/mol)

isomer: ΔH relative to the lowest isomer listed (kJ/mol)
C[Si](C)(C)ONc1ccc2c(c1)CCN2: 0
C[Si](C)(C)C/C(=N\O)c1ccc(N)cc1: 51